## Calculated bonds broken and formed (isolated molecules, 298.15 K, bond dissociation enthalpies in kJ/mol, machine-learned potential, ±2 kJ/mol)

C#Cc1c[nH]c(Cl)n1 + methane, C → C#Cc1c[nH]c(C)n1 + hydrogen chloride, Cl: ΔH -41.7 kJ/mol
  broken: C-Cl in C#Cc1c[nH]c(Cl)n1 413.2, C-H in methane, C 438.0
  formed: C-C in C#Cc1c[nH]c(C)n1 461.8, Cl-H in hydrogen chloride, Cl 431.1

N#CCC=NCC=O + water, O → N#CCC=NO + acetaldehyde, CC=O: ΔH 117.2 kJ/mol
  broken: N-C in N#CCC=NCC=O 285.9, O-H in water, O 496.4
  formed: N-O in N#CCC=NO 266.5, C-H in acetaldehyde, CC=O 398.6

FC(F)(F)c1ccc(C(F)(F)F)nc1 + hydrogen sulfide, S → FC(F)(F)c1ccc(S)nc1 + fluoroform, FC(F)F: ΔH 9.6 kJ/mol
  broken: C-C in FC(F)(F)c1ccc(C(F)(F)F)nc1 433.0, S-H in hydrogen sulfide, S 380.5
  formed: C-S in FC(F)(F)c1ccc(S)nc1 357.8, C-H in fluoroform, FC(F)F 446.1